**Vibrations of C=C[C@H]([SiH3])N/C=C\CC, C7H15NSi, computed (isolated molecules, harmonic)**

Vibrational wavenumbers, cm⁻¹: 37, 43, 79, 109, 118, 165, 207, 221, 260, 290, 317, 365, 499, 526, 578, 586, 651, 653, 694, 737, 802, 840, 884, 928, 936, 949, 950, 962, 964, 1020, 1023, 1037, 1084, 1095, 1148, 1189, 1198, 1272, 1298, 1318, 1327, 1348, 1408, 1422, 1449, 1489, 1503, 1510, 1518, 1681, 1708, 2244, 2254, 2266, 3002, 3014, 3035, 3071, 3112, 3117, 3141, 3156, 3172, 3196, 3244, 3559
Zero-point energy: 127.2 kcal/mol
Entropy at 298.15 K (vibrations below 60 cm^-1 counted as 60): 451.4 J/(mol K)
Rotational constants (GHz): 1.964, 0.726, 0.608